# Geometry of COC[P@H]c1ccccc1, C8H11OP (computed, gas phase, Å, at the energy minimum)

Rotational constants (GHz): 1.898, 0.727, 0.609

21
COC[P@H]c1ccccc1 C8H11OP
H -0.773 -2.980 2.767
C 1.660 0.323 -2.752
H 0.027 1.222 2.628
H 1.908 1.171 -3.397
H 1.445 -0.546 -3.367
C -0.321 0.319 2.145
C -0.306 -0.887 2.839
H 2.517 0.108 -2.107
C -1.258 -0.791 0.225
H -1.738 1.740 -0.980
C -0.776 -2.043 2.228
O 0.505 0.588 -1.983
H 0.801 2.625 -1.773
H -1.624 -2.890 0.446
H -1.611 -0.757 -0.796
C 0.683 1.720 -1.164
C -0.788 0.380 0.830
H 1.585 1.618 -0.547
C -1.256 -1.992 0.922
H 0.060 -0.920 3.855
P -0.737 1.992 -0.018